# Torsional profiles (computed, gas phase, the rest relaxed at each angle, atoms numbered as in the SMILES, hydrogens last, ±0.1 kcal/mol)

## C#Cc1ncccc1O

C7-C8-O9-H14 angle (degrees),energy (kcal/mol)
0,4.3
30,5.1
60,6.6
90,7.0
120,5.0
150,1.7
180,0.0
210,1.7
240,5.0
270,7.0
300,6.6
330,5.1

## C#CC[C@@H](Cl)CC

C3-C4-C6-C7 angle (degrees),energy (kcal/mol)
0,6.3
30,4.6
60,2.1
90,2.7
120,3.4
150,1.4
180,0.0
210,2.9
240,5.5
270,2.9
300,0.4
330,2.1

## C=C=CC[C@@H]1CO1

C2-C3-C4-C5 angle (degrees),energy (kcal/mol)
0,0.1
30,0.5
60,1.2
90,0.6
120,0.2
150,1.1
180,2.0
210,0.9
240,0.0
270,0.4
300,1.4
330,0.9

## O=CCF

O1-C2-C3-F4 angle (degrees),energy (kcal/mol)
0,1.3
30,2.6
60,4.5
90,3.8
120,2.0
150,0.5
180,0.0
210,0.5
240,2.0
270,3.8
300,4.5
330,2.6